Conformers, calculated (isolated molecules, atoms numbered as in the SMILES, hydrogens last, ±0.1 kcal/mol)

**N[C@H]1CC[C@H](/N=C\c2ccc3n[nH]cc3c2)C1**

conformer	shape	energy above the lowest (kcal/mol)
1	H18-N1-C2-C3 67°; C4-C5-N6-C7 106°; N6-C7-C8-C9 -41°	0.00
2	H18-N1-C2-C3 66°; C4-C5-N6-C7 105°; N6-C7-C8-C9 139°	0.11
3	H18-N1-C2-C3 178°; C4-C5-N6-C7 104°; N6-C7-C8-C9 139°	0.20
4	H18-N1-C2-C3 63°; C4-C5-N6-C7 143°; N6-C7-C8-C9 -145°	0.35
5	H18-N1-C2-C3 64°; C4-C5-N6-C7 135°; N6-C7-C8-C9 44°	0.72

**N[C@H]1CC[C@@H](/N=C\c2ccc3n[nH]cc3c2)C1**

conformer	shape	energy above the lowest (kcal/mol)
1	H18-N1-C2-C3 172°; C4-C5-N6-C7 -108°; N6-C7-C8-C9 -136°	0.00
2	H18-N1-C2-C3 -57°; C4-C5-N6-C7 -114°; N6-C7-C8-C9 46°	0.16
3	H18-N1-C2-C3 62°; C4-C5-N6-C7 -136°; N6-C7-C8-C9 -46°	0.52
4	H18-N1-C2-C3 180°; C4-C5-N6-C7 -142°; N6-C7-C8-C9 141°	0.54
5	H18-N1-C2-C3 -57°; C4-C5-N6-C7 -106°; N6-C7-C8-C9 -138°	0.71

**CC(=O)c1cccs1**

conformer	shape	energy above the lowest (kcal/mol)
1	C1-C2-C4-C5 0°	0.00
2	C1-C2-C4-C5 180°	0.74

**NC(=O)c1coc(S)n1**

conformer	shape	energy above the lowest (kcal/mol)
1	H10-N1-C2-O3 179°; N1-C2-C4-C5 -179°; O6-C7-S8-H13 180°	0.00
2	H10-N1-C2-O3 179°; N1-C2-C4-C5 -180°; O6-C7-S8-H13 0°	0.22
3	H10-N1-C2-O3 9°; N1-C2-C4-C5 -25°; O6-C7-S8-H13 -178°	6.29
4	H10-N1-C2-O3 -9°; N1-C2-C4-C5 26°; O6-C7-S8-H13 -2°	7.01

**CC[C@H]1CCC=C[C@H]1CCl**

conformer	shape	energy above the lowest (kcal/mol)
1	C1-C2-C3-C4 55°; C7-C8-C9-Cl10 -177°	0.00
2	C1-C2-C3-C4 179°; C7-C8-C9-Cl10 -62°	0.51
3	C1-C2-C3-C4 55°; C7-C8-C9-Cl10 -68°	0.59
4	C1-C2-C3-C4 171°; C7-C8-C9-Cl10 63°	1.53
5	C1-C2-C3-C4 67°; C7-C8-C9-Cl10 -150°	1.78

**CC[C@H]1CCC=C[C@@H]1CCl**

conformer	shape	energy above the lowest (kcal/mol)
1	C1-C2-C3-C4 58°; C7-C8-C9-Cl10 170°	0.00
2	C1-C2-C3-C4 166°; C7-C8-C9-Cl10 169°	0.22
3	C1-C2-C3-C4 63°; C7-C8-C9-Cl10 -65°	0.61
4	C1-C2-C3-C4 -66°; C7-C8-C9-Cl10 -66°	0.86
5	C1-C2-C3-C4 139°; C7-C8-C9-Cl10 -64°	2.07